Computed bonds broken and formed (gas phase, 298.15 K, bond dissociation enthalpies in kcal/mol, machine-learned potential, ±0.5 kcal/mol):

O=[N+]([O-])c1cncs1 + CCl (chloromethane) → C (methane) + O=[N+]([O-])c1scnc1Cl; broken H-C in O=[N+]([O-])c1cncs1 116.6, C-Cl in CCl (chloromethane) 83.6; formed H-C in C (methane) 104.7, C-Cl in O=[N+]([O-])c1scnc1Cl 95.6; ΔH 200.2 - 200.3 = -0.1 kcal/mol

C#Cc1cccc(N)n1 + Br (hydrogen bromide) → NBr + C#Cc1ccccn1 (2-ethynylpyridine); broken N-C in C#Cc1cccc(N)n1 105.3, Br-H in Br (hydrogen bromide) 87.2; formed N-Br in NBr 52.1, C-H in C#Cc1ccccn1 (2-ethynylpyridine) 107.3; ΔH 192.5 - 159.4 = 33.1 kcal/mol